Calculated conformers (gas phase, atoms numbered as in the SMILES, hydrogens last, machine-learned potential, ±0.4 kJ/mol)

**O/N=C/NC#CNc1nc[nH]n1**

conformer: shape, relative energy (kJ/mol)
1: H13-O1-N2-C3 180°; N2-C3-N4-C5 -175°; C6-N7-C8-N9 -178°, 0.0
2: H13-O1-N2-C3 180°; N2-C3-N4-C5 -180°; C6-N7-C8-N9 -178°, 0.0
3: H13-O1-N2-C3 -179°; N2-C3-N4-C5 -175°; C6-N7-C8-N9 1°, 3.0

**O/N=C\NC#CNc1nc[nH]n1**

1: H13-O1-N2-C3 -180°; N2-C3-N4-C5 180°; C6-N7-C8-N9 178°, 0.0
2: H13-O1-N2-C3 180°; N2-C3-N4-C5 -179°; C6-N7-C8-N9 5°, 3.0

**CC(=O)N/C(=N/O)n1ccnc1**

1: C1-C2-N4-C5 13°; C2-N4-C5-N6 119°; C5-N6-O7-H17 -175°; N4-C5-N8-C9 -31°, 0.0
2: C1-C2-N4-C5 -14°; C2-N4-C5-N6 -119°; C5-N6-O7-H17 175°; N4-C5-N8-C9 -145°, 0.1
3: C1-C2-N4-C5 13°; C2-N4-C5-N6 33°; C5-N6-O7-H17 177°; N4-C5-N8-C9 -147°, 1.8
4: C1-C2-N4-C5 167°; C2-N4-C5-N6 -120°; C5-N6-O7-H17 177°; N4-C5-N8-C9 -152°, 2.9
5: C1-C2-N4-C5 -174°; C2-N4-C5-N6 121°; C5-N6-O7-H17 -177°; N4-C5-N8-C9 -25°, 3.2

**CC(=O)N/C(=N\O)n1ccnc1**

1: C1-C2-N4-C5 9°; C2-N4-C5-N6 133°; C5-N6-O7-H17 177°; N4-C5-N8-C9 -43°, 0.0
2: C1-C2-N4-C5 -10°; C2-N4-C5-N6 -130°; C5-N6-O7-H17 -178°; N4-C5-N8-C9 -146°, 0.5
3: C1-C2-N4-C5 168°; C2-N4-C5-N6 -132°; C5-N6-O7-H17 -177°; N4-C5-N8-C9 -161°, 0.7
4: C1-C2-N4-C5 171°; C2-N4-C5-N6 -138°; C5-N6-O7-H17 -178°; N4-C5-N8-C9 34°, 1.1

**N#C/C=C\C(=O)OCc1ccc(F)cc1**

1: C3-C4-C5-O6 157°; C4-C5-O7-C8 171°; C5-O7-C8-C9 -80°; O7-C8-C9-C10 -67°, 0.0
2: C3-C4-C5-O6 -1°; C4-C5-O7-C8 178°; C5-O7-C8-C9 -85°; O7-C8-C9-C10 -82°, 2.4
3: C3-C4-C5-O6 -158°; C4-C5-O7-C8 -178°; C5-O7-C8-C9 -172°; O7-C8-C9-C10 -47°, 2.8

**C[P@](CC(=O)c1ncnc2nc(N)oc12)C1CC1**

1: C1-P2-C3-C4 -65°; P2-C3-C4-O5 83°; C3-C4-C6-N7 -22°; N11-C12-N13-H25 -15°; C1-P2-C16-C17 -104°, 0.0
2: C1-P2-C3-C4 -44°; P2-C3-C4-O5 -83°; C3-C4-C6-N7 5°; N11-C12-N13-H25 164°; C1-P2-C16-C17 -94°, 2.1
3: C1-P2-C3-C4 -58°; P2-C3-C4-O5 84°; C3-C4-C6-N7 -8°; N11-C12-N13-H25 -15°; C1-P2-C16-C17 23°, 4.6
4: C1-P2-C3-C4 80°; P2-C3-C4-O5 -93°; C3-C4-C6-N7 9°; N11-C12-N13-H25 -164°; C1-P2-C16-C17 -100°, 6.1
5: C1-P2-C3-C4 75°; P2-C3-C4-O5 -12°; C3-C4-C6-N7 0°; N11-C12-N13-H25 165°; C1-P2-C16-C17 -97°, 12.7